## Bond lengths and angles, computed (gas phase, atoms numbered as in the SMILES, hydrogens last)

### CC(=O)C[C@@H]1CC[C@@H]1CN

bond: length (Å)
- C1-C2: 1.505
- C2=O3: 1.213
- C2-C4: 1.513
- C4-C5: 1.509
- C5-C6: 1.544
- C6-C7: 1.545
- C7-C8: 1.548
- C8-C9: 1.516
- C9-N10: 1.464
- C8-C5: 1.554
- C1-H11: 1.090
- C1-H12: 1.086
- C1-H13: 1.090
- C4-H14: 1.096
- C4-H15: 1.092
- C5-H16: 1.090
- C6-H17: 1.090
- C6-H18: 1.088
- C7-H19: 1.088
- C7-H20: 1.090
- C8-H21: 1.091
- C9-H22: 1.094
- C9-H23: 1.097
- N10-H24: 1.013
- N10-H25: 1.011

angle: value (degrees)
- C1-C2-O3: 122.0
- C1-C2-C4: 116.2
- O3-C2-C4: 121.9
- C2-C4-C5: 113.1
- C4-C5-C6: 119.0
- C4-C5-C8: 120.5
- C6-C5-C8: 88.7
- C5-C6-C7: 88.3
- C6-C7-C8: 88.8
- C7-C8-C9: 111.7
- C7-C8-C5: 87.8
- C9-C8-C5: 116.0
- C8-C9-N10: 111.3

### CC(=O)C[C@@H]1CC[C@H]1CN

bond: length (Å)
- C1-C2: 1.505
- C2=O3: 1.214
- C2-C4: 1.512
- C4-C5: 1.511
- C5-C6: 1.544
- C6-C7: 1.542
- C7-C8: 1.543
- C8-C9: 1.510
- C9-N10: 1.462
- C8-C5: 1.553
- C1-H11: 1.085
- C1-H12: 1.091
- C1-H13: 1.089
- C4-H14: 1.094
- C4-H15: 1.097
- C5-H16: 1.092
- C6-H17: 1.091
- C6-H18: 1.088
- C7-H19: 1.088
- C7-H20: 1.091
- C8-H21: 1.093
- C9-H22: 1.092
- C9-H23: 1.098
- N10-H24: 1.012
- N10-H25: 1.011

angle: value (degrees)
- C1-C2-O3: 121.6
- C1-C2-C4: 116.2
- O3-C2-C4: 122.2
- C2-C4-C5: 115.4
- C4-C5-C6: 117.4
- C4-C5-C8: 119.8
- C6-C5-C8: 88.0
- C5-C6-C7: 88.3
- C6-C7-C8: 88.4
- C7-C8-C9: 118.0
- C7-C8-C5: 88.0
- C9-C8-C5: 120.4
- C8-C9-N10: 111.4

### CC(=O)C[C@@H]1CC[C@@H]1Cl

bond: length (Å)
- C1-C2: 1.505
- C2=O3: 1.212
- C2-C4: 1.514
- C4-C5: 1.507
- C5-C6: 1.544
- C6-C7: 1.546
- C7-C8: 1.538
- C8-Cl9: 1.791
- C8-C5: 1.545
- C1-H10: 1.090
- C1-H11: 1.091
- C1-H12: 1.085
- C4-H13: 1.095
- C4-H14: 1.092
- C5-H15: 1.091
- C6-H16: 1.089
- C6-H17: 1.087
- C7-H18: 1.086
- C7-H19: 1.089
- C8-H20: 1.083

angle: value (degrees)
- C1-C2-O3: 122.1
- C1-C2-C4: 116.4
- O3-C2-C4: 121.5
- C2-C4-C5: 112.5
- C4-C5-C6: 120.0
- C4-C5-C8: 119.9
- C6-C5-C8: 88.5
- C5-C6-C7: 88.1
- C6-C7-C8: 88.7
- C7-C8-Cl9: 111.4
- C7-C8-C5: 88.4
- Cl9-C8-C5: 112.8

### CC(=O)C[C@@H]1CC[C@H]1Cl

bond: length (Å)
- C1-C2: 1.507
- C2=O3: 1.211
- C2-C4: 1.514
- C4-C5: 1.507
- C5-C6: 1.546
- C6-C7: 1.548
- C7-C8: 1.531
- C8-Cl9: 1.778
- C8-C5: 1.532
- C1-H10: 1.085
- C1-H11: 1.090
- C1-H12: 1.090
- C4-H13: 1.095
- C4-H14: 1.095
- C5-H15: 1.090
- C6-H16: 1.085
- C6-H17: 1.090
- C7-H18: 1.088
- C7-H19: 1.086
- C8-H20: 1.088

angle: value (degrees)
- C1-C2-O3: 122.0
- C1-C2-C4: 116.5
- O3-C2-C4: 121.6
- C2-C4-C5: 113.1
- C4-C5-C6: 120.5
- C4-C5-C8: 118.5
- C6-C5-C8: 86.9
- C5-C6-C7: 88.2
- C6-C7-C8: 86.8
- C7-C8-Cl9: 118.9
- C7-C8-C5: 89.3
- Cl9-C8-C5: 118.0